**Deprotonation enthalpies of CSC1CCCC(NC(C)=O)C1 (calculated, gas phase, 298.15 K, machine-learned potential, ±2 kJ/mol)**

ion formed,atom,deprotonation enthalpy (kJ/mol)
CSC1CCCC([N-]C(C)=O)C1,N,1483
[CH2-]C(=O)NC1CCCC(SC)C1,C,1561